**Electron affinities of radicals (computed, isolated molecules, 298.15 K, ±0.02 eV)**

radical: anion, electron affinity (eV)
CCC(C)OC(=O)[CH]C1CCC1: CCC(C)OC(=O)[CH-]C1CCC1, 1.701